Calculated positions (Å), a relaxed molecule. Atoms in the order of the SMILES, hydrogens last

C1: at (2.291, 0.096, 0.219)
P2: at (1.709, 1.825, -0.005)
C3: at (1.060, 2.138, 1.679)
C4: at (0.111, 1.584, -0.943)
C5: at (-0.753, 0.485, -0.398)
O6: at (-1.501, 0.686, 0.547)
C7: at (-0.591, -0.833, -1.045)
C8: at (-1.347, -1.924, -0.803)
O9: at (-1.112, -3.073, -1.447)
C10: at (-2.502, -2.008, 0.138)
O11: at (-3.071, -3.075, 0.245)
H12: at (2.553, -0.343, -0.743)
H13: at (3.197, 0.132, 0.823)
H14: at (1.565, -0.544, 0.721)
H15: at (0.338, 1.386, 1.999)
H16: at (1.904, 2.148, 2.368)
H17: at (0.585, 3.116, 1.712)
H18: at (0.369, 1.416, -1.987)
H19: at (-0.424, 2.530, -0.856)
H20: at (0.187, -0.930, -1.791)
H21: at (-1.775, -3.701, -1.114)
H22: at (-2.790, -1.111, 0.686)

Bonds of each atom but hydrogen, with their lengths:
C1: P2 1.838, H12 1.089, H13 1.089, H14 1.090
P2: C1 1.838, C3 1.832, C4 1.869
C3: P2 1.832, H15 1.090, H16 1.090, H17 1.088
C4: P2 1.869, C5 1.500, H18 1.088, H19 1.090
C5: C4 1.500, O6 1.222, C7 1.477
O6: C5 1.222
C7: C5 1.477, C8 1.349, H20 1.082
C8: C7 1.349, O9 1.338, C10 1.492
O9: C8 1.338, H21 0.972
C10: C8 1.492, O11 1.214, H22 1.090
O11: C10 1.214

Double bonds: C5=O6, C7=C8, C10=O11

C7=C8 E: C5 and O9 on opposite sides

SMILES: CP(C)CC(=O)/C=C(/O)C=O